# Weakest bonds (computed, isolated molecules, 298.15 K, ±0.5 kcal/mol)

molecule                        weakest bond  bond dissociation enthalpy (kcal/mol)
O=[N+]([O-])N1CCC(CO)CC1        N-N           49.1
C=CCCCCOO                       O-O           43.5
C=CC1CC(=O)N([N+](=O)[O-])C1    N-N           46.4
CC(C)(C)C1CN([N+](=O)[O-])CCO1  N-N           47.8
COOCOC(C)=O                     O-O           37.2
O=[N+]([O-])N1CCN(C2CC2)CC1     N-N           48.9